## Computed reaction thermochemistry (gas phase, 298.15 K, ±3 kJ/mol)

reaction                                                                                       ΔH (kJ/mol)
CN(C)C1CCC(N(C)C)C1=O + methylamine (CN) -> CN=C1C(N(C)C)CCC1N(C)C + water (O)                 -5
CN(C)C1CCC(N(C)C)C1=O + hydrogen cyanide (C#N) -> CN(C)C1CCC(N(C)C)C1(O)C#N                    -64
CN(C)C1CCC(N(C)C)C1=O + chlorine (ClCl) -> CN(C)C1CC(Cl)C(N(C)C)C1=O + hydrogen chloride (Cl)  -128
CN(C)C1CCC(N(C)C)C1=O + chlorine (ClCl) -> CN(C)C1CCC(N(C)CCl)C1=O + hydrogen chloride (Cl)    -146
CN(C)C1CCC(N(C)C)C1=O + methanol (CO) -> COC1(O)C(N(C)C)CCC1N(C)C                              -38
CN(C)C1CCC(N(C)C)C1=O + water (O) -> CN(C)C1CCC(N(C)C)C1(O)O                                   -41
CN(C)C1CCC(N(C)C)C1=O + hydroxylamine (NO) -> CN(C)C1CCC(N(C)C)C1=NO + water (O)               -47
CN(C)C1CCC(N(C)C)C1=O + hydrogen ([H][H]) -> CN(C)C1CCC(N(C)C)C1O                              -79